Computed positions (Å) and forces (eV/Å, ±0.009), distorted molecules. Atoms in the order of the SMILES, hydrogens last

NC[C@@H](Cc1ccc(Cl)cc1)c1ccncc1

Energy above the relaxed shape: 7.172 eV

{"atoms": ["N", "C", "C", "C", "C", "C", "C", "C", "Cl", "C", "C", "C", "C", "C", "N", "C", "C", "H", "H", "H", "H", "H", "H", "H", "H", "H", "H", "H", "H", "H", "H", "H"],
 "positions": [[-0.322, 1.417, 3.443], [0.123, 0.02, 2.884], [0.234, 0.158, 1.336], [0.867, -1.267, 0.758], [1.291, -0.952, -0.678], [0.448, -1.413, -1.777], [0.59, -1.198, -3.006], [1.889, -0.669, -3.323], [2.372, -0.345, -4.966], [2.697, -0.35, -2.507], [2.392, -0.447, -1.174], [-0.897, 0.541, 0.747], [-2.105, -0.261, 0.79], [-3.157, 0.158, -0.012], [-3.259, 1.325, -0.796], [-2.186, 2.066, -0.922], [-1.026, 1.602, -0.235], [-1.2, 1.652, 3.088], [-0.446, 1.215, 4.475], [-0.608, -0.618, 3.001], [1.062, -0.237, 3.21], [1.105, 1.031, 1.197], [0.173, -1.95, 0.873], [1.912, -1.416, 1.343], [-0.661, -1.845, -1.284], [-0.1, -1.483, -3.801], [3.713, 0.129, -2.656], [3.099, -0.191, -0.257], [-2.165, -1.219, 1.414], [-4.22, -0.418, 0.101], [-2.195, 2.836, -1.377], [-0.167, 2.325, -0.205]],
 "forces": [[2.792, -2.858, 2.079], [0.094, 6.065, -2.742], [8.981, -0.394, 3.423], [6.004, 6.721, -0.028], [-3.728, -3.235, -1.395], [-6.129, -1.923, 9.779], [1.902, 0.674, -6.638], [-8.314, -2.78, -10.186], [-0.519, -0.285, -0.756], [10.823, 4.814, 8.701], [3.695, 1.202, 5.786], [-7.844, 1.739, -5.914], [0.834, -0.069, 0.136], [-3.495, 0.157, -0.026], [-1.093, -2.254, 0.822], [1.774, -11.765, 7.701], [2.027, 1.602, 1.849], [-1.71, 0.197, -0.703], [0.015, 0.699, -1.566], [-3.374, -3.77, 1.407], [1.824, -0.596, 1.323], [-2.045, -2.249, 0.077], [-3.013, -3.757, 0.362], [-2.72, -0.056, -0.939], [3.052, 0.951, -1.938], [0.228, 0.156, 0.375], [-1.455, -0.818, -0.536], [-0.555, 0.011, -2.516], [-0.108, 1.586, -0.987], [2.817, 1.369, -0.535], [-0.211, 9.756, -6.025], [-0.549, -0.89, -0.387]]}

CCCOC(=O)OCCc1ccccc1

Energy above the relaxed shape: 2.350 eV

{"atoms": ["C", "C", "C", "O", "C", "O", "O", "C", "C", "C", "C", "C", "C", "C", "C", "H", "H", "H", "H", "H", "H", "H", "H", "H", "H", "H", "H", "H", "H", "H", "H"],
 "positions": [[-0.625, 1.38, -3.151], [-0.653, -0.2, -3.531], [-0.582, -1.072, -2.335], [0.646, -0.884, -1.685], [0.761, -1.483, -0.523], [-0.06, -2.094, 0.004], [1.942, -1.148, -0.014], [2.216, -1.47, 1.413], [2.037, -0.251, 2.267], [0.683, 0.283, 2.125], [-0.402, -0.037, 3.025], [-1.678, 0.539, 2.71], [-1.936, 1.362, 1.761], [-0.975, 1.73, 0.878], [0.331, 1.175, 1.078], [0.312, 1.579, -2.597], [-0.664, 2.003, -4.057], [-1.504, 1.542, -2.564], [0.086, -0.435, -4.109], [-1.641, -0.351, -4.098], [-0.804, -2.127, -2.585], [-1.432, -0.788, -1.682], [1.408, -2.274, 1.693], [3.222, -1.819, 1.457], [2.217, -0.555, 3.217], [2.771, 0.494, 1.877], [-0.211, -0.792, 3.679], [-2.431, 0.095, 3.497], [-2.915, 1.768, 1.619], [-1.141, 2.419, 0.133], [1.209, 1.62, 0.476]],
 "forces": [[1.006, -2.106, -0.815], [-5.035, 3.442, 2.083], [-2.602, -0.43, 0.505], [0.723, 0.362, -1.174], [2.61, 2.526, -0.437], [-3.517, -3.097, 2.139], [1.574, 0.096, 1.036], [-3.027, -1.643, -1.217], [0.449, 1.166, -3.497], [-3.456, 1.349, 0.497], [0.68, 2.819, -4.911], [0.85, -6.407, 7.904], [-2.358, 3.052, -3.321], [3.635, -1.883, 1.154], [1.248, 1.602, -0.761], [-0.685, 0.091, -0.166], [0.043, -0.301, 0.329], [-0.312, 0.412, 0.529], [4.341, -1.097, -3.796], [1.427, -0.138, 0.911], [0.654, 0.312, 0.081], [0.607, -0.122, 0.181], [1.822, 1.256, -0.37], [0.53, -0.5, -0.142], [0.828, -0.522, 2.978], [-0.362, -0.384, 0.741], [-0.107, -1.744, 2.285], [0.812, 1.447, -1.916], [-0.522, 0.072, 0.106], [-0.281, 1.348, -1.591], [-1.57, -0.98, 0.656]]}

CC(=O)C/C=C/[C@@H](O)Oc1ccccc1

Energy above the relaxed shape: 2.315 eV

{"atoms": ["C", "C", "O", "C", "C", "C", "C", "O", "O", "C", "C", "C", "C", "C", "C", "H", "H", "H", "H", "H", "H", "H", "H", "H", "H", "H", "H", "H", "H"],
 "positions": [[1.072, -3.898, 3.67], [1.011, -2.684, 2.726], [2.109, -2.123, 2.324], [-0.39, -1.957, 2.614], [-0.331, -0.987, 1.45], [-1.228, -0.968, 0.456], [-1.308, -0.082, -0.669], [-2.564, 0.486, -0.676], [-0.393, 0.939, -0.43], [0.089, 1.723, -1.483], [-0.808, 1.877, -2.689], [-0.326, 2.715, -3.638], [0.826, 3.365, -3.571], [1.573, 3.276, -2.357], [1.149, 2.47, -1.387], [0.485, -3.776, 4.553], [0.739, -4.723, 3.124], [2.076, -4.04, 3.981], [-0.979, -2.785, 2.395], [-0.616, -1.542, 3.53], [0.457, -0.203, 1.437], [-2.02, -1.761, 0.366], [-1.151, -0.489, -1.586], [-2.815, 0.854, 0.134], [-1.729, 1.309, -2.681], [-0.93, 2.806, -4.651], [1.236, 4.016, -4.357], [2.499, 3.886, -2.273], [1.778, 2.267, -0.45]],
 "forces": [[0.344, 1.76, -0.944], [3.711, 3.308, 0.904], [-4.522, -2.489, 1.081], [3.642, -0.68, -3.273], [-0.175, 0.904, 0.197], [-0.391, -3.352, 1.267], [-0.09, 3.316, 2.377], [-1.381, -0.66, -2.929], [2.533, 1.269, -0.406], [-7.553, -2.463, -2.714], [2.138, -1.128, 3.804], [-4.202, -1.046, -4.504], [4.046, 2.236, 1.632], [1.094, 2.509, -3.605], [4.162, -0.591, 4.897], [-0.737, 0.268, 0.381], [-0.592, -1.565, -0.65], [0.94, -0.176, 0.026], [-1.914, -1.125, -0.29], [-0.458, 0.92, 1.985], [-0.603, -0.815, 0.197], [0.767, 0.704, 0.501], [0.35, -1.452, -2.672], [-0.044, 0.598, 1.909], [0.024, 0.364, -0.431], [1.091, -0.135, 2.19], [-0.54, -0.466, 0.322], [-0.796, -0.711, 0.076], [-0.847, 0.7, -1.326]]}

CSC/C(=N/O)[Si](C)(C)C

Energy above the relaxed shape: 1.470 eV

{"atoms": ["C", "S", "C", "C", "N", "O", "Si", "C", "C", "C", "H", "H", "H", "H", "H", "H", "H", "H", "H", "H", "H", "H", "H", "H", "H"],
 "positions": [[-1.882, 1.047, -2.335], [-2.48, -0.058, -1.07], [-1.777, 0.92, 0.233], [-0.316, 0.916, 0.242], [0.137, 2.058, -0.078], [1.629, 1.911, -0.052], [0.674, -0.678, 0.69], [-0.482, -1.924, 1.383], [1.339, -1.323, -0.912], [1.998, -0.303, 1.98], [-2.228, 0.617, -3.402], [-2.361, 2.041, -2.454], [-0.779, 1.175, -2.436], [-2.179, 0.455, 1.264], [-2.207, 1.956, 0.179], [1.82, 2.792, -0.443], [-1.444, -2.155, 0.632], [-0.999, -1.53, 2.329], [-0.076, -2.836, 1.62], [1.978, -2.25, -0.747], [2.001, -0.491, -1.309], [0.603, -1.514, -1.613], [2.782, 0.414, 1.621], [1.568, 0.2, 2.816], [2.408, -1.3, 2.263]],
 "forces": [[-0.545, -0.25, -4.381], [0.178, 0.327, -0.65], [-2.598, -0.181, 3.384], [-0.15, -0.398, 0.396], [2.309, -0.604, 0.106], [-1.042, 2.015, -0.803], [0.395, 0.583, -0.269], [-4.993, 1.973, -0.64], [3.289, 0.582, 1.167], [0.685, -0.191, -1.221], [0.843, 0.359, 2.297], [0.187, -0.402, 1.049], [-0.832, -0.281, 0.512], [0.784, 0.929, -2.184], [0.504, -0.854, 0.033], [0.321, -0.955, 0.462], [2.607, 0.625, 1.74], [0.751, -0.52, -1.131], [1.188, -2.185, 0.504], [-0.754, 1.117, -0.276], [-0.574, -1.083, 0.275], [-1.555, -0.49, -1.362], [-0.545, -1.018, 0.073], [-0.449, 0.031, 0.85], [-0.003, 0.869, 0.07]]}

C=CC/C=C\C=N\C(C)C

Energy above the relaxed shape: 3.600 eV

{"atoms": ["C", "C", "C", "C", "C", "C", "N", "C", "C", "C", "H", "H", "H", "H", "H", "H", "H", "H", "H", "H", "H", "H", "H", "H", "H"],
 "positions": [[3.612, 1.382, 0.841], [2.788, 1.66, 1.763], [1.395, 1.997, 1.646], [1.046, 2.225, 0.098], [0.264, 1.489, -0.534], [-0.365, 0.232, -0.181], [-1.161, -0.418, -0.919], [-1.669, -1.506, -0.607], [-3.202, -1.513, -0.671], [-1.134, -2.642, -1.411], [3.318, 1.269, -0.217], [4.662, 1.13, 1.089], [3.122, 1.553, 2.858], [1.212, 2.915, 2.24], [0.698, 1.218, 2.017], [1.276, 3.384, -0.233], [-0.073, 1.805, -1.566], [-0.104, -0.053, 0.791], [-1.367, -1.943, 0.45], [-3.664, -0.834, 0.083], [-3.528, -1.477, -1.649], [-3.523, -2.374, -0.283], [-1.576, -2.551, -2.451], [-1.73, -3.738, -1.214], [-0.105, -2.848, -1.554]],
 "forces": [[3.608, -1.556, -3.48], [-0.727, -0.257, 5.665], [-2.045, 0.633, -2.322], [3.52, 6.972, 5.684], [-4.713, -2.698, -6.465], [0.371, 0.773, -0.28], [4.389, 9.345, -3.005], [-3.535, -9.897, 5.371], [1.575, 2.455, 1.895], [-4.047, -4.018, -3.27], [0.223, 0.408, 0.635], [-0.82, 0.163, -0.292], [-0.176, 0.43, -1.646], [-0.203, -0.377, -0.535], [0.623, 0.385, 0.133], [-0.254, -3.341, 0.395], [0.499, -0.243, 1.062], [0.065, -1.334, 1.65], [-0.601, 1.276, -0.66], [0.457, 0.433, -1.204], [-0.898, 0.803, -1.985], [-1.002, -3.887, 1.212], [0.825, 0.345, 0.565], [1.808, 2.914, 0.346], [1.059, 0.273, 0.53]]}

C=C/C=C(/C(=O)O)C(=O)c1ccncc1

Energy above the relaxed shape: 8.129 eV

{"atoms": ["C", "C", "C", "C", "C", "O", "O", "C", "O", "C", "C", "C", "N", "C", "C", "H", "H", "H", "H", "H", "H", "H", "H", "H"],
 "positions": [[-0.481, 2.197, 2.496], [-0.695, 1.152, 1.743], [-0.715, -0.232, 1.76], [-0.74, -1.285, 0.67], [-1.271, -2.545, 1.299], [-0.831, -3.034, 2.375], [-1.721, -3.604, 0.529], [-0.809, -1.225, -0.651], [-1.58, -1.603, -1.457], [0.285, -0.041, -1.169], [0.026, 0.503, -2.464], [1.177, 1.295, -2.889], [2.24, 1.618, -2.289], [2.462, 0.888, -1.05], [1.539, 0.135, -0.664], [-0.659, 1.689, 3.569], [-0.506, 3.068, 2.53], [-0.482, 1.462, 0.613], [-0.693, -0.679, 2.698], [-1.87, -2.994, -0.422], [-0.648, 0.32, -3.158], [0.847, 1.755, -3.897], [3.587, 0.964, -0.676], [1.725, -0.341, 0.341]],
 "forces": [[-1.413, -16.059, 6.717], [2.071, 2.376, -8.887], [0.323, -3.564, -2.686], [-2.36, 1.148, 9.553], [3.724, -6.196, 2.874], [-1.34, 3.21, -1.104], [-1.127, 5.473, -4.511], [4.268, 7.299, -3.82], [-2.095, -2.464, -1.77], [-3.983, -2.072, -3.998], [6.445, 0.437, 5.355], [-5.133, 0.582, -3.286], [2.79, -0.893, 2.701], [6.729, 5.771, -5.212], [-2.963, -4.741, 6.863], [0.783, 1.91, -1.199], [0.041, 13.736, -0.873], [-1.062, -0.485, 1.643], [-0.368, -1.205, 1.605], [-0.177, -3.072, 2.73], [-3.587, -0.953, -2.462], [1.565, -0.194, 1.317], [-2.941, -0.089, -0.473], [-0.189, 0.042, -1.075]]}